Computed bond dissociation enthalpies of CP(C)(=O)CCN (isolated molecules, 298.15 K, ±0.4 kcal/mol)

bond: radicals formed | bond dissociation enthalpy (kcal/mol)
- C-P: [CH3] + C[P](=O)CCN | 86.5
- C-P: C[P](C)=O + [CH2]CN | 86.6
- C-C: [CH2]P(C)(C)=O + [CH2]N | 83.7
- C-N: [CH2]CP(C)(C)=O + [NH2] | 86.1
- C-H: [CH2]P(C)(=O)CCN + [H] | 103.1
- C-H: CP(C)(=O)[CH]CN + [H] | 98.5
- C-H: CP(C)(=O)C[CH]N + [H] | 89.0
- N-H: CP(C)(=O)CC[NH] + [H] | 100.2